# Calculated bond lengths and angles (isolated molecules, atoms numbered as in the SMILES, hydrogens last)

## CN(C/N=C\c1ccccc1)c1ccccn1

bond: length (Å)
C1-N2: 1.449
N2-C3: 1.445
C3-N4: 1.459
N4=C5: 1.274
C5-C6: 1.482
C6:C7: 1.395
C7:C8: 1.390
C8:C9: 1.390
C9:C10: 1.392
C10:C11: 1.388
N2-C12: 1.383
C12:C13: 1.408
C13:C14: 1.382
C14:C15: 1.392
C15:C16: 1.385
C16:N17: 1.334
C11:C6: 1.396
N17:C12: 1.338
C1-H18: 1.093
C1-H19: 1.086
C1-H20: 1.089
C3-H21: 1.086
C3-H22: 1.090
C5-H23: 1.090
C7-H24: 1.081
C8-H25: 1.081
C9-H26: 1.081
C10-H27: 1.081
C11-H28: 1.082
C13-H29: 1.078
C14-H30: 1.081
C15-H31: 1.079
C16-H32: 1.083

angle: value (degrees)
C1-N2-C3: 116.2
C1-N2-C12: 118.2
C3-N2-C12: 116.7
N2-C3-N4: 109.2
C3-N4-C5: 120.2
N4-C5-C6: 129.5
C5-C6-C7: 122.7
C5-C6-C11: 118.2
C7-C6-C11: 119.0
C6-C7-C8: 120.4
C7-C8-C9: 120.2
C8-C9-C10: 119.8
C9-C10-C11: 120.0
C10-C11-C6: 120.6

## CN(C/N=N/c1ccccc1)[C@H]1CCCCCNC1

bond: length (Å)
C1-N2: 1.451
N2-C3: 1.435
C3-N4: 1.478
N4=N5: 1.245
N5-C6: 1.431
C6:C7: 1.390
C7:C8: 1.391
C8:C9: 1.389
C9:C10: 1.395
C10:C11: 1.387
N2-C12: 1.472
C12-C13: 1.547
C13-C14: 1.530
C14-C15: 1.526
C15-C16: 1.524
C16-C17: 1.535
C17-N18: 1.465
N18-C19: 1.460
C11:C6: 1.395
C19-C12: 1.529
C1-H20: 1.096
C1-H21: 1.090
C1-H22: 1.090
C3-H23: 1.090
C3-H24: 1.091
C7-H25: 1.081
C8-H26: 1.081
C9-H27: 1.081
C10-H28: 1.081
C11-H29: 1.080
C12-H30: 1.093
C13-H31: 1.091
C13-H32: 1.091
C14-H33: 1.094
C14-H34: 1.094
C15-H35: 1.092
C15-H36: 1.091
C16-H37: 1.092
C16-H38: 1.094
C17-H39: 1.091
C17-H40: 1.093
N18-H41: 1.008
C19-H42: 1.091
C19-H43: 1.100

angle: value (degrees)
C1-N2-C3: 113.5
C1-N2-C12: 112.9
C3-N2-C12: 117.0
N2-C3-N4: 113.0
C3-N4-N5: 111.5
N4-N5-C6: 114.6
N5-C6-C7: 115.4
N5-C6-C11: 124.0
C7-C6-C11: 120.6
C6-C7-C8: 119.9
C7-C8-C9: 119.8
C8-C9-C10: 120.1
C9-C10-C11: 120.4
C10-C11-C6: 119.2

## CN(C/N=N/c1ccccn1)c1cccc2c1CC2

bond: length (Å)
C1-N2: 1.451
N2-C3: 1.435
C3-N4: 1.476
N4=N5: 1.243
N5-C6: 1.435
C6:C7: 1.393
C7:C8: 1.385
C8:C9: 1.391
C9:C10: 1.389
C10:N11: 1.335
N2-C12: 1.401
C12:C13: 1.406
C13:C14: 1.398
C14:C15: 1.394
C15:C16: 1.385
C16:C17: 1.386
C17-C18: 1.521
C18-C19: 1.570
N11:C6: 1.327
C17:C12: 1.397
C19-C16: 1.516
C1-H20: 1.095
C1-H21: 1.088
C1-H22: 1.087
C3-H23: 1.088
C3-H24: 1.089
C7-H25: 1.079
C8-H26: 1.081
C9-H27: 1.080
C10-H28: 1.082
C13-H29: 1.079
C14-H30: 1.082
C15-H31: 1.080
C18-H32: 1.090
C18-H33: 1.089
C19-H34: 1.089
C19-H35: 1.089

angle: value (degrees)
C1-N2-C3: 114.9
C1-N2-C12: 117.3
C3-N2-C12: 115.5
N2-C3-N4: 110.2
C3-N4-N5: 111.9
N4-N5-C6: 113.0
N5-C6-C7: 121.4
N5-C6-N11: 113.9
C7-C6-N11: 124.6
C6-C7-C8: 117.7
C7-C8-C9: 118.8
C8-C9-C10: 118.5
C9-C10-N11: 123.6
C10-N11-C6: 116.8

## CN(CNC(=O)c1ccccc1)c1cncnn1

bond: length (Å)
C1-N2: 1.453
N2-C3: 1.451
C3-N4: 1.442
N4-C5: 1.363
C5=O6: 1.222
C5-C7: 1.494
C7:C8: 1.394
C8:C9: 1.388
C9:C10: 1.392
C10:C11: 1.390
C11:C12: 1.390
N2-C13: 1.360
C13:C14: 1.418
C14:N15: 1.311
N15:C16: 1.347
C16:N17: 1.319
N17:N18: 1.335
C12:C7: 1.395
N18:C13: 1.338
C1-H19: 1.092
C1-H20: 1.090
C1-H21: 1.084
C3-H22: 1.085
C3-H23: 1.086
N4-H24: 1.006
C8-H25: 1.080
C9-H26: 1.081
C10-H27: 1.081
C11-H28: 1.080
C12-H29: 1.081
C14-H30: 1.081
C16-H31: 1.079

angle: value (degrees)
C1-N2-C3: 120.2
C1-N2-C13: 120.1
C3-N2-C13: 117.6
N2-C3-N4: 114.6
C3-N4-C5: 119.6
N4-C5-O6: 121.7
N4-C5-C7: 116.5
O6-C5-C7: 121.8
C5-C7-C8: 117.4
C5-C7-C12: 123.0
C8-C7-C12: 119.6
C7-C8-C9: 120.2
C8-C9-C10: 120.0
C9-C10-C11: 120.0

## CN(CNC(F)(F)F)c1nn[nH]n1

bond: length (Å)
C1-N2: 1.453
N2-C3: 1.449
C3-N4: 1.454
N4-C5: 1.391
C5-F6: 1.357
C5-F7: 1.331
C5-F8: 1.336
N2-C9: 1.359
C9:N10: 1.361
N10:N11: 1.313
N11:N12: 1.307
N12:N13: 1.332
N13:C9: 1.332
C1-H14: 1.091
C1-H15: 1.087
C1-H16: 1.087
C3-H17: 1.086
C3-H18: 1.085
N4-H19: 1.012
N12-H20: 1.005

angle: value (degrees)
C1-N2-C3: 121.0
C1-N2-C9: 117.5
C3-N2-C9: 116.7
N2-C3-N4: 117.7
C3-N4-C5: 118.2
N4-C5-F6: 114.9
N4-C5-F7: 110.4
N4-C5-F8: 110.7
F6-C5-F7: 105.8
F6-C5-F8: 105.9
F7-C5-F8: 108.9
N2-C9-N10: 122.8
N2-C9-N13: 124.5
N10-C9-N13: 112.7

## CN(CN[C@H](O)[C@H](NO)c1nnno1)CS[C@H]1CC[C@H]2CO[C@H]2C1

bond: length (Å)
C1-N2: 1.456
N2-C3: 1.451
C3-N4: 1.452
N4-C5: 1.436
C5-O6: 1.426
C5-C7: 1.528
C7-N8: 1.450
N8-O9: 1.434
C7-C10: 1.502
C10:N11: 1.299
N11:N12: 1.378
N12:N13: 1.246
N13:O14: 1.426
N2-C15: 1.449
C15-S16: 1.808
S16-C17: 1.821
C17-C18: 1.528
C18-C19: 1.523
C19-C20: 1.530
C20-C21: 1.535
C21-O22: 1.445
O22-C23: 1.445
C23-C24: 1.509
O14:C10: 1.319
C24-C17: 1.528
C23-C20: 1.542
C1-H25: 1.086
C1-H26: 1.099
C1-H27: 1.087
C3-H28: 1.099
C3-H29: 1.095
N4-H30: 1.013
C5-H31: 1.090
O6-H32: 0.962
C7-H33: 1.088
N8-H34: 1.015
O9-H35: 0.960
C15-H36: 1.090
C15-H37: 1.099
C17-H38: 1.091
C18-H39: 1.096
C18-H40: 1.093
C19-H41: 1.090
C19-H42: 1.091
C20-H43: 1.088
C21-H44: 1.089
C21-H45: 1.092
C23-H46: 1.095
C24-H47: 1.094
C24-H48: 1.092

angle: value (degrees)
C1-N2-C3: 112.0
C1-N2-C15: 111.7
C3-N2-C15: 111.2
N2-C3-N4: 109.8
C3-N4-C5: 113.8
N4-C5-O6: 115.4
N4-C5-C7: 110.3
O6-C5-C7: 105.7
C5-C7-N8: 108.2
C5-C7-C10: 109.9
N8-C7-C10: 113.7
C7-N8-O9: 107.3
C7-C10-N11: 126.2
C7-C10-O14: 120.7